Torsional profiles, computed (gas phase, the rest relaxed at each angle, atoms numbered as in the SMILES, hydrogens last, machine-learned potential, ±0.004 eV):

O/N=C/c1ccccc1:

N2-C3-C4-C5 angle (degrees): relative energy (eV)
- 0: 0.000
- 30: 0.037
- 60: 0.142
- 90: 0.216
- 120: 0.143
- 150: 0.037
- 180: 0.000
- 210: 0.037
- 240: 0.143
- 270: 0.216
- 300: 0.142
- 330: 0.037

CC(=O)c1ccncc1:

C1-C2-C4-C5 angle (degrees): relative energy (eV)
- 0: 0.000
- 30: 0.037
- 60: 0.130
- 90: 0.201
- 120: 0.133
- 150: 0.038
- 180: 0.000
- 210: 0.038
- 240: 0.133
- 270: 0.201
- 300: 0.130
- 330: 0.037

O=C/C=C/C=C/[SiH3]:

O1-C2-C3-C4 angle (degrees): relative energy (eV)
- 0: 0.077
- 30: 0.120
- 60: 0.249
- 90: 0.365
- 120: 0.243
- 150: 0.066
- 180: 0.000
- 210: 0.066
- 240: 0.243
- 270: 0.365
- 300: 0.249
- 330: 0.120